Vibrations, computed (gas phase, harmonic)

Nc1ccc(CC(=O)[C@@H](O)c2ccncc2)cc1, C14H14N2O2

Harmonic vibrations (cm^-1): 13, 28, 47, 63, 74, 80, 148, 201, 226, 282, 288, 313, 333, 374, 386, 398, 414, 418, 452, 498, 511, 553, 581, 611, 614, 653, 675, 689, 737, 757, 772, 821, 834, 837, 848, 871, 891, 896, 947, 960, 975, 984, 1005, 1008, 1034, 1089, 1090, 1099, 1120, 1145, 1166, 1201, 1206, 1227, 1230, 1244, 1255, 1286, 1308, 1312, 1338, 1348, 1362, 1385, 1427, 1445, 1467, 1474, 1530, 1560, 1614, 1632, 1645, 1658, 1676, 1758, 3021, 3052, 3108, 3164, 3168, 3169, 3175, 3182, 3185, 3192, 3204, 3572, 3676, 3688
Zero-point energy: 7.002 eV
Entropy at 298.15 K (vibrations below 60 cm^-1 counted as 60): 531.6 J/(mol K)
Rotational constants (GHz): 0.681, 0.271, 0.218

O=C(CB(O)O)[C@@H](O)Br, C3H6BBrO4

Harmonic vibrations (cm^-1): 23, 56, 98, 161, 184, 271, 298, 336, 388, 441, 497, 506, 560, 603, 664, 708, 745, 799, 876, 914, 1033, 1089, 1097, 1106, 1153, 1230, 1275, 1341, 1369, 1448, 1466, 1475, 1739, 3032, 3131, 3153, 3679, 3766, 3851
Zero-point energy: 2.887 eV
Entropy at 298.15 K (vibrations below 60 cm^-1 counted as 60): 417.4 J/(mol K)
Rotational constants (GHz): 1.602, 0.730, 0.570

O=C(CB(O)O)[C@@H](O)C(F)(F)F, C4H6BF3O4

Harmonic vibrations (cm^-1): 26, 47, 68, 88, 133, 190, 236, 257, 319, 360, 376, 420, 425, 463, 501, 525, 543, 602, 615, 690, 731, 776, 808, 824, 896, 922, 1033, 1079, 1099, 1120, 1173, 1190, 1230, 1273, 1289, 1330, 1379, 1389, 1436, 1450, 1470, 1746, 3026, 3051, 3128, 3706, 3756, 3852
Zero-point energy: 3.288 eV
Entropy at 298.15 K (vibrations below 60 cm^-1 counted as 60): 455.7 J/(mol K)
Rotational constants (GHz): 1.763, 0.502, 0.437

O=C(CB(O)O)[C@@H](O)[C@@H]1CO1, C5H9BO5

Harmonic vibrations (cm^-1): 32, 46, 79, 88, 144, 190, 266, 301, 317, 359, 382, 430, 450, 484, 529, 592, 616, 739, 766, 803, 820, 869, 888, 905, 976, 1033, 1076, 1092, 1106, 1119, 1152, 1160, 1176, 1188, 1262, 1281, 1297, 1326, 1373, 1415, 1451, 1464, 1468, 1534, 1733, 3005, 3025, 3121, 3134, 3139, 3221, 3705, 3741, 3853
Zero-point energy: 4.198 eV
Entropy at 298.15 K (vibrations below 60 cm^-1 counted as 60): 442.9 J/(mol K)
Rotational constants (GHz): 1.857, 0.634, 0.499